# Computed electron affinities of radicals (gas phase, 298.15 K, from a machine-learned potential, ±0.02 eV)

radical,anion,electron affinity (eV)
COCO[CH]S(C)=O,COCO[CH-]S(C)=O,1.547
[CH2]C(=O)NCOCOC,[CH2-]C(=O)NCOCOC,1.751
[CH2]S(=O)COCOC,[CH2-]S(=O)COCOC,1.906
COCO[CH]S(C)(=O)=O,COCO[CH-]S(C)(=O)=O,1.908
[CH2]C(=O)OCOCOC,[CH2-]C(=O)OCOCOC,1.989
COCOCC[O],COCOCC[O-],2.051
COCOCCC[O],COCOCCC[O-],2.080
[CH2]S(=O)(=O)COCOC,[CH2-]S(=O)(=O)COCOC,2.372
COCOC[N]C(C)=O,COCOC[N-]C(C)=O,2.979